**Bond strengths of FC(F)CCC(Br)C1CO1, calculated (isolated molecules, 298.15 K, from a machine-learned potential, ±0.02 eV)**

{"bond": "C-F", "radicals_formed": "fluorine atom, [F] + F[CH]CCC(Br)C1CO1", "bond_dissociation_enthalpy_ev": 5.256}
{"bond": "C-C", "radicals_formed": "F[CH]F + [CH2]CC(Br)C1CO1", "bond_dissociation_enthalpy_ev": 4.165}
{"bond": "C-C", "radicals_formed": "[CH2]C(F)F + [CH2]C(Br)C1CO1", "bond_dissociation_enthalpy_ev": 3.947}
{"bond": "C-C", "radicals_formed": "[CH2]CC(F)F + Br[CH]C1CO1", "bond_dissociation_enthalpy_ev": 3.822}
{"bond": "C-Br", "radicals_formed": "FC(F)CC[CH]C1CO1 + bromine atom, [Br]", "bond_dissociation_enthalpy_ev": 2.997}
{"bond": "C-C", "radicals_formed": "FC(F)CC[CH]Br + [CH]1CO1", "bond_dissociation_enthalpy_ev": 4.127}
{"bond": "C-H", "radicals_formed": "F[C](F)CCC(Br)C1CO1 + hydrogen atom, [H]", "bond_dissociation_enthalpy_ev": 4.385}
{"bond": "C-H", "radicals_formed": "FC(F)[CH]CC(Br)C1CO1 + hydrogen atom, [H]", "bond_dissociation_enthalpy_ev": 4.390}
{"bond": "C-H", "radicals_formed": "FC(F)C[CH]C(Br)C1CO1 + hydrogen atom, [H]", "bond_dissociation_enthalpy_ev": 4.260}
{"bond": "C-H", "radicals_formed": "FC(F)CC[C](Br)C1CO1 + hydrogen atom, [H]", "bond_dissociation_enthalpy_ev": 4.179}
{"bond": "C-H", "radicals_formed": "FC(F)CCC(Br)[C]1CO1 + hydrogen atom, [H]", "bond_dissociation_enthalpy_ev": 4.384}
{"bond": "C-H", "radicals_formed": "FC(F)CCC(Br)C1[CH]O1 + hydrogen atom, [H]", "bond_dissociation_enthalpy_ev": 4.527}